**Computed tautomers (gas phase, 298.15 K, ±0.018 eV)**

| tautomer A | tautomer B | ΔH (A to B) (eV) | ΔG (A to B) (eV) |
| --- | --- | --- | --- |
| C=C(C)C(O)=C[Si](C)(C)C | C=C(C)C(=O)C[Si](C)(C)C | -0.486 | -0.482 |
| C=C(C)C=C(O)OC | C=C(C)CC(=O)OC | -0.965 | -0.986 |